**Conformers, computed (isolated molecules, atoms numbered as in the SMILES, hydrogens last, ±0.1 kcal/mol)**

**Cc1ccc(Cc2[nH]cnc2C(=O)O)c(C(=O)O)c1/C=N/O**

{"conformer": "1", "shape": "C4-C5-C6-C7 85°; C5-C6-C7-N8 79°; N10-C11-C12-O13 -176°; C11-C12-O14-H32 0°; C5-C15-C16-O17 57°; hydrogen bond N8-H···O17 1.96 Å; hydrogen bond O14-H···N10 2.08 Å", "delta_e_kcal_per_mol": 0.00}
{"conformer": "2", "shape": "C4-C5-C6-C7 83°; C5-C6-C7-N8 79°; N10-C11-C12-O13 -176°; C11-C12-O14-H32 -1°; C5-C15-C16-O17 54°; hydrogen bond N8-H···O17 1.98 Å; hydrogen bond O14-H···N10 2.07 Å", "delta_e_kcal_per_mol": 1.34}
{"conformer": "3", "shape": "C4-C5-C6-C7 82°; C5-C6-C7-N8 76°; N10-C11-C12-O13 -176°; C11-C12-O14-H32 -1°; C5-C15-C16-O17 62°; hydrogen bond N8-H···O17 1.98 Å; hydrogen bond O14-H···N10 2.08 Å", "delta_e_kcal_per_mol": 1.87}
{"conformer": "4", "shape": "C4-C5-C6-C7 -84°; C5-C6-C7-N8 -77°; N10-C11-C12-O13 172°; C11-C12-O14-H32 179°; C5-C15-C16-O17 -57°; hydrogen bond N8-H···O17 1.97 Å", "delta_e_kcal_per_mol": 3.31}

**Cc1ccc(Cc2[nH]cnc2C(=O)O)c(C(=O)O)c1/C=N\O**

{"conformer": "1", "shape": "C4-C5-C6-C7 84°; C5-C6-C7-N8 79°; N10-C11-C12-O13 -176°; C11-C12-O14-H32 -1°; C5-C15-C16-O17 45°; hydrogen bond N8-H···O17 1.97 Å; hydrogen bond O14-H···N10 2.08 Å", "delta_e_kcal_per_mol": 0.00}
{"conformer": "2", "shape": "C4-C5-C6-C7 82°; C5-C6-C7-N8 79°; N10-C11-C12-O13 -176°; C11-C12-O14-H32 -1°; C5-C15-C16-O17 48°; hydrogen bond N8-H···O17 1.98 Å; hydrogen bond O14-H···N10 2.07 Å", "delta_e_kcal_per_mol": 1.49}
{"conformer": "3", "shape": "C4-C5-C6-C7 83°; C5-C6-C7-N8 80°; N10-C11-C12-O13 -175°; C11-C12-O14-H32 -1°; C5-C15-C16-O17 48°; hydrogen bond N8-H···O17 1.95 Å; hydrogen bond O14-H···N10 2.07 Å", "delta_e_kcal_per_mol": 3.47}
{"conformer": "4", "shape": "C4-C5-C6-C7 113°; C5-C6-C7-N8 98°; N10-C11-C12-O13 -180°; C11-C12-O14-H32 180°; C5-C15-C16-O17 -51°; hydrogen bond N8-H···O17 2.16 Å; hydrogen bond O18-H···O22 1.82 Å", "delta_e_kcal_per_mol": 5.69}

**Cc1ccc(Cc2ccc3[nH]nnc3c2)cn1**

{"conformer": "1", "shape": "C4-C5-C6-C7 56°; C5-C6-C7-C8 62°", "delta_e_kcal_per_mol": 0.00}
{"conformer": "2", "shape": "C4-C5-C6-C7 -64°; C5-C6-C7-C8 -67°", "delta_e_kcal_per_mol": 0.13}
{"conformer": "3", "shape": "C4-C5-C6-C7 114°; C5-C6-C7-C8 -51°", "delta_e_kcal_per_mol": 0.49}
{"conformer": "4", "shape": "C4-C5-C6-C7 -119°; C5-C6-C7-C8 62°", "delta_e_kcal_per_mol": 0.80}
{"conformer": "5", "shape": "C4-C5-C6-C7 61°; C5-C6-C7-C8 -111°", "delta_e_kcal_per_mol": 1.08}

**Cc1ccc(Cc2ccc3c(c2)[C@@H]2[C@@H](Br)C[C@H]2S3)c(C#N)c1F**

{"conformer": "1", "shape": "C4-C5-C6-C7 105°; C5-C6-C7-C8 -62°", "delta_e_kcal_per_mol": 0.00}
{"conformer": "2", "shape": "C4-C5-C6-C7 102°; C5-C6-C7-C8 -64°", "delta_e_kcal_per_mol": 0.00}
{"conformer": "3", "shape": "C4-C5-C6-C7 107°; C5-C6-C7-C8 -57°", "delta_e_kcal_per_mol": 0.04}
{"conformer": "4", "shape": "C4-C5-C6-C7 99°; C5-C6-C7-C8 113°", "delta_e_kcal_per_mol": 0.11}
{"conformer": "5", "shape": "C4-C5-C6-C7 94°; C5-C6-C7-C8 106°", "delta_e_kcal_per_mol": 0.14}